Calculated electron affinities of radicals (isolated molecules, 298.15 K, from a machine-learned potential, ±0.5 kcal/mol)

radical: anion; electron affinity (kcal/mol)
- [NH]CCCCCC(=O)O: [NH-]CCCCCC(=O)O; 19.1
- NCCCC[CH]C(=O)O: NCCCC[CH-]C(=O)O; 42.4
- C=NC(=O)[CH]C1CC1: C=NC(=O)[CH-]C1CC1; 43.8
- [NH]C=CC=C[SiH3]: [NH-]C=CC=C[SiH3]; 43.9
- O=S(=O)([CH]F)NCO: O=S(=O)([CH-]F)NCO; 54.0
- O=CCNS(=O)(=O)[CH]S: O=CCNS(=O)(=O)[CH-]S; 56.8
- C=CC(C)([O])OC: C=CC(C)([O-])OC; 59.3
- O=CCNS(=O)(=O)C[S]: O=CCNS(=O)(=O)C[S-]; 72.1
- [O]CNS(=O)(=O)CF: O=S(=O)(CF)NC[O-]; 72.6
- [NH]C(=O)C=CC[N+](=O)[O-]: [NH-]C(=O)C=CC[N+](=O)[O-]; 79.5
- [C]#CCC(C=C)SC#N: [C-]#CCC(C=C)SC#N; 82.0
- NCCCCCC([O])=O: NCCCCCC(=O)[O-]; 83.5
- O=CC[N]S(=O)(=O)CS: O=CC[N-]S(=O)(=O)CS; 84.0
- O=S(=O)(CF)[N]CO: O=S(=O)(CF)[N-]CO; 84.0